Calculated conformers (isolated molecules, atoms numbered as in the SMILES, hydrogens last, ±0.004 eV):

CP(C)[C@H](F)OCCC(=O)Oc1nnsn1:

| conformer | shape | ΔE (eV) |
| --- | --- | --- |
| 1 | C1-P2-C4-F5 -168°; P2-C4-O6-C7 -169°; C4-O6-C7-C8 145°; O6-C7-C8-C9 -64°; C7-C8-C9-O10 -28° | 0.000 |
| 2 | C1-P2-C4-F5 75°; P2-C4-O6-C7 -168°; C4-O6-C7-C8 165°; O6-C7-C8-C9 -62°; C7-C8-C9-O10 -40° | 0.020 |
| 3 | C1-P2-C4-F5 54°; P2-C4-O6-C7 -160°; C4-O6-C7-C8 -72°; O6-C7-C8-C9 85°; C7-C8-C9-O10 23° | 0.047 |
| 4 | C1-P2-C4-F5 52°; P2-C4-O6-C7 -161°; C4-O6-C7-C8 -72°; O6-C7-C8-C9 84°; C7-C8-C9-O10 26° | 0.054 |
| 5 | C1-P2-C4-F5 -48°; P2-C4-O6-C7 -161°; C4-O6-C7-C8 -71°; O6-C7-C8-C9 84°; C7-C8-C9-O10 27° | 0.054 |

CP(C)[C@H](F)Oc1cscn1:

| conformer | shape | ΔE (eV) |
| --- | --- | --- |
| 1 | C1-P2-C4-F5 50°; P2-C4-O6-C7 -165°; C4-O6-C7-C8 -163° | 0.000 |
| 2 | C1-P2-C4-F5 -169°; P2-C4-O6-C7 -166°; C4-O6-C7-C8 -162° | 0.014 |
| 3 | C1-P2-C4-F5 71°; P2-C4-O6-C7 -165°; C4-O6-C7-C8 -158° | 0.024 |
| 4 | C1-P2-C4-F5 73°; P2-C4-O6-C7 -164°; C4-O6-C7-C8 -147° | 0.024 |
| 5 | C1-P2-C4-F5 -55°; P2-C4-O6-C7 -84°; C4-O6-C7-C8 165° | 0.101 |

CP(C)[C@H](F)c1cc(Cl)ccn1:

| conformer | shape | ΔE (eV) |
| --- | --- | --- |
| 1 | C1-P2-C4-F5 -51°; P2-C4-C6-C7 101° | 0.000 |
| 2 | C1-P2-C4-F5 78°; P2-C4-C6-C7 94° | 0.028 |
| 3 | C1-P2-C4-F5 -48°; P2-C4-C6-C7 -85° | 0.097 |
| 4 | C1-P2-C4-F5 -176°; P2-C4-C6-C7 -96° | 0.157 |
| 5 | C1-P2-C4-F5 -75°; P2-C4-C6-C7 -116° | 0.162 |

CP(C)[C@H](N(O)C(F)F)S(=O)(=O)C[C@@](C)(CO)c1c[nH]nn1:

| conformer | shape | ΔE (eV) |
| --- | --- | --- |
| 1 | C1-P2-C4-N5 40°; P2-C4-N5-O6 -84°; C4-N5-O6-H30 128°; C4-N5-C7-F8 -48°; P2-C4-S10-O11 175°; hydrogen bond O17-H···N22 1.98 Å | 0.000 |
| 2 | C1-P2-C4-N5 -176°; P2-C4-N5-O6 -74°; C4-N5-O6-H30 111°; C4-N5-C7-F8 -159°; P2-C4-S10-O11 150°; hydrogen bond O17-H···N22 2.02 Å | 0.065 |
| 3 | C1-P2-C4-N5 112°; P2-C4-N5-O6 85°; C4-N5-O6-H30 90°; C4-N5-C7-F8 -46°; P2-C4-S10-O11 -61°; hydrogen bond O6-H···N22 2.09 Å | 0.144 |
| 4 | C1-P2-C4-N5 -68°; P2-C4-N5-O6 152°; C4-N5-O6-H30 -115°; C4-N5-C7-F8 -88°; P2-C4-S10-O11 -66° | 0.212 |
| 5 | C1-P2-C4-N5 -42°; P2-C4-N5-O6 168°; C4-N5-O6-H30 -134°; C4-N5-C7-F8 168°; P2-C4-S10-O11 90° | 0.255 |